Isomers, calculated (gas phase, 298.15 K):

C3H5F3O3S (±0.5 kcal/mol):

isomer,enthalpy above the lowest of these (kcal/mol)
CS(=O)(=O)COC(F)(F)F,14.4
CS(=O)(=O)OCC(F)(F)F,6.9
OC(O)(S)COC(F)(F)F,0.0

C11H21NOS (±0.2 kcal/mol):

isomer,enthalpy above the lowest of these (kcal/mol)
C1COC[C@H](CS[C@H]2CCCNC2)C1,0.1
C1COC[C@H](CS[C@@H]2CCCNC2)C1,0.0

C4H7NO2 (±0.17 kcal/mol):

isomer,enthalpy above the lowest of these (kcal/mol)
C/C=N\CC(=O)O,1.7
C/C=N/CC(=O)O,0.0

C8H11NO (±0.2 kcal/mol):

isomer,enthalpy above the lowest of these (kcal/mol)
C#CC[C@H](C=C)N/C=C/O,3.2
C#CC[C@H](C=C)N/C=C\O,0.0